## Calculated enthalpies of homolysis (gas phase, 298.15 K, some bonds left out, machine-learned potential, ±0.5 kcal/mol)

### CS(=O)(=O)NCC(=O)O

bond: radicals formed; enthalpy of homolysis (kcal/mol)
C-O: CS(=O)(=O)NC[C]=O + hydroxyl radical, [OH]; 110.1
C-H: [CH2]S(=O)(=O)NCC(=O)O + hydrogen atom, [H]; 103.8
N-H: CS(=O)(=O)[N]CC(=O)O + hydrogen atom, [H]; 102.9
C-C: [CH2]NS(C)(=O)=O + O=[C]O; 87.2
C-H: CS(=O)(=O)N[CH]C(=O)O + hydrogen atom, [H]; 85.3
C-N: CS([NH])(=O)=O + [CH2]C(=O)O; 83.5
C-S: methyl radical, [CH3] + O=C(O)CN[S](=O)=O; 74.9
N-S: C[S](=O)=O + [NH]CC(=O)O; 74.4

### O=Cc1ccc(O)nn1

C-O: O=Cc1cc[c]nn1 + hydroxyl radical, [OH]; 117.1
C-H: O=Cc1[c]cc(O)nn1 + hydrogen atom, [H]; 114.3
C-H: O=Cc1c[c]c(O)nn1 + hydrogen atom, [H]; 113.6
O-H: [O]c1ccc(C=O)nn1 + hydrogen atom, [H]; 101.3
C-C: formyl radical, [CH]=O + Oc1cc[c]nn1; 96.4
C-H: O=[C]c1ccc(O)nn1 + hydrogen atom, [H]; 93.9

### CP(C)CC(=O)CCO

O-H: CP(C)CC(=O)CC[O] + hydrogen atom, [H]; 107.5
C-H: [CH2]P(C)CC(=O)CCO + hydrogen atom, [H]; 97.1
C-O: [CH2]CC(=O)CP(C)C + hydroxyl radical, [OH]; 96.4
C-H: CP(C)CC(=O)C[CH]O + hydrogen atom, [H]; 94.8
C-H: CP(C)CC(=O)[CH]CO + hydrogen atom, [H]; 93.7
C-H: CP(C)[CH]C(=O)CCO + hydrogen atom, [H]; 88.7
C-C: CP(C)C[C]=O + [CH2]CO; 86.3
C-C: [CH2]C(=O)CP(C)C + [CH2]O; 83.6
C-C: [CH2]P(C)C + O=[C]CCO; 81.4
C-P: methyl radical, [CH3] + C[P]CC(=O)CCO; 75.7
C-P: C[P]C + [CH2]C(=O)CCO; 68.8